Calculated positions (Å) and forces (eV/Å, ±0.009), distorted molecules. Atoms in the order of the SMILES, hydrogens last

## CSCOP(=O)(O)O

Energy above the relaxed shape: 2.018 eV

atom x y z Fx Fy Fz
C1 -0.324 0.148 2.337 0.442 -4.071 -1.118
S2 1.281 0.304 1.389 -2.948 -1.226 -0.123
C3 0.709 -0.934 0.167 0.945 -1.553 -1.227
O4 -0.458 -0.683 -0.628 1.082 0.606 -0.828
P5 -0.332 0.415 -1.865 -2.912 -1.416 2.643
O6 -1.484 0.247 -2.777 1.827 0.799 1.019
O7 -0.230 1.681 -0.953 -1.462 1.045 -3.531
O8 1.072 0.183 -2.478 1.107 2.188 4.997
H9 -1.300 0.286 1.985 -1.086 0.620 -2.974
H10 -0.359 0.939 2.923 0.664 2.967 4.014
H11 -0.614 -0.884 2.743 1.769 1.287 0.310
H12 1.589 -1.150 -0.471 -0.386 0.558 0.001
H13 0.515 -1.945 0.569 -0.086 0.858 0.720
H14 0.211 1.774 -0.145 1.256 -0.533 1.759
H15 1.019 -0.125 -3.296 -0.211 -2.129 -5.661

Bond to hydrogen, length, relaxed length, force on H away from its neighbour:
C1–H9 1.047 1.086 2.095
C1–H10 0.985 1.086 4.747
C1–H11 1.146 1.087 -1.496
C3–H12 1.108 1.088 -0.416
C3–H13 1.105 1.087 -0.508
O7–H14 0.925 0.973 2.081
O8–H15 0.876 0.960 6.050

## C/N=C(\CNC(C)=O)[S@](C)=O

Energy above the relaxed shape: 1.691 eV

atom x y z Fx Fy Fz
C1 1.630 1.015 2.228 -0.562 -0.023 -1.957
N2 1.885 0.868 0.754 -0.357 -1.476 -1.345
C3 1.461 -0.142 0.019 -1.607 1.204 7.776
C4 0.549 -1.331 0.619 3.079 0.288 -0.513
N5 -0.710 -1.298 0.052 -3.381 -0.398 -3.916
C6 -1.738 -0.467 0.503 1.361 -1.063 -0.011
C7 -3.049 -0.411 -0.357 2.868 -0.555 -0.075
O8 -1.569 0.105 1.571 -0.906 0.302 -0.442
S9 1.827 -0.203 -1.580 -0.559 0.077 -5.098
C10 0.923 1.374 -2.150 -1.790 -2.904 6.533
O11 0.983 -1.315 -2.190 0.852 0.633 0.537
H12 0.591 0.822 2.502 0.210 -0.379 0.004
H13 2.366 0.475 2.773 0.330 -0.897 0.442
H14 1.843 2.036 2.426 0.037 0.949 0.171
H15 1.115 -2.267 0.390 -0.819 0.523 0.050
H16 0.447 -1.263 1.690 0.289 0.408 0.250
H17 -0.760 -1.559 -0.990 0.319 0.439 2.271
H18 -3.137 0.633 -0.578 -0.641 0.447 -0.196
H19 -3.763 -0.786 0.315 -1.362 -0.141 0.579
H20 -3.009 -1.035 -1.280 0.089 0.546 0.760
H21 -0.141 1.181 -1.850 0.997 0.195 -0.417
H22 1.052 1.435 -3.097 0.860 0.376 -6.243
H23 1.325 2.152 -1.589 0.693 1.450 0.841

Bond to hydrogen, length, relaxed length, force on H away from its neighbour:
C1–H12 1.092 1.090 -0.132
C1–H13 1.063 1.090 0.911
C1–H14 1.062 1.084 0.952
C4–H15 1.118 1.087 -0.863
C4–H16 1.078 1.086 0.247
N5–H17 1.075 1.008 -2.322
C7–H18 1.071 1.088 0.529
C7–H19 1.050 1.087 1.347
C7–H20 1.115 1.088 -0.932
C10–H21 1.122 1.087 -1.090
C10–H22 0.958 1.087 6.313
C10–H23 1.040 1.088 1.806